## Computed geometry (isolated molecules, Å, at the energy minimum)

### C=CC(=O)OC[C@@H]1CO1, C6H8O3

Rotational constants (GHz): 4.992, 0.773, 0.750

17
C6H8O3
C -0.763 1.266 -2.864
C 0.495 -0.456 1.093
H 1.811 -2.344 2.386
C 0.837 -2.151 2.813
O 1.544 -0.606 0.515
C -0.091 1.260 -0.398
C -0.334 0.529 -1.678
H 0.528 -2.720 3.676
H -0.746 2.125 -0.337
H 0.953 1.563 -0.324
O -1.693 0.482 -2.115
O -0.431 0.453 0.739
H -0.934 -0.995 2.667
H -0.914 2.336 -2.797
H 0.212 -0.397 -1.808
C 0.046 -1.225 2.275
H -0.520 0.880 -3.844

### C[C@@H](c1c[nH]nn1)c1ccccc1NCc1ccncn1, C15H16N6

Rotational constants (GHz): 0.545, 0.183, 0.157

37
C15H16N6
N -3.829 0.866 1.902
N -0.175 -0.822 -2.974
H 3.440 -0.873 0.243
C 0.987 -1.247 2.519
C 0.097 -0.326 0.458
C -2.313 0.062 0.212
C -4.182 1.775 2.809
N -0.368 -1.795 -3.820
H 0.859 -3.229 -4.546
N -0.964 0.190 -0.284
C -2.679 1.086 1.256
C 1.394 -0.358 -0.103
H -2.527 -0.929 0.626
H -1.804 3.957 2.770
H 0.817 -1.581 3.533
H -5.115 1.598 3.326
N -3.514 2.876 3.152
C 1.752 -1.890 -3.149
C 2.445 -0.849 0.663
H 0.991 1.042 -1.640
H 3.119 0.998 -2.806
C 3.057 0.542 -1.819
H -0.902 0.013 -1.278
N 0.794 -2.440 -3.928
H 3.722 -0.321 -1.811
C -0.083 -0.765 1.775
C -2.364 3.070 2.501
C 2.257 -1.298 1.967
H -0.963 2.360 1.013
C -1.895 2.198 1.532
C 1.115 -0.841 -2.531
H -1.063 -0.731 2.228
H 3.423 1.254 -1.081
C 1.613 0.151 -1.520
H -2.990 0.200 -0.632
H 3.094 -1.669 2.540
H 2.753 -2.274 -3.101

### NC[C@@H](CCO)c1ccccc1, C10H15NO

Rotational constants (GHz): 2.024, 0.472, 0.453

27
C10H15NO
C -0.428 0.160 -0.402
H -1.484 -0.506 1.366
H -3.068 -0.961 -1.029
O -3.562 -0.680 -0.239
C 1.804 1.321 -0.167
C 0.942 0.298 0.223
C 1.374 -0.599 1.203
C 3.485 0.553 1.379
H -2.976 1.277 -0.600
C -2.947 0.513 0.189
H 4.463 0.653 1.828
C -1.513 0.339 0.672
H 0.721 -1.399 1.525
H 3.719 2.253 0.091
C -0.491 -1.158 -1.183
H 0.476 -1.314 -1.670
H -0.644 -1.985 -0.488
H -0.536 0.975 -1.129
H -1.449 -0.458 -2.850
N -1.599 -1.169 -2.145
H -1.628 -2.055 -2.633
H 2.950 -1.176 2.534
C 2.634 -0.474 1.776
C 3.066 1.451 0.405
H 1.483 2.025 -0.924
H -3.547 0.886 1.019
H -1.247 1.230 1.249

### O=C(C[N+](=O)[O-])/N=C\F, C3H3FN2O3

Rotational constants (GHz): 2.509, 1.349, 1.053

12
C3H3FN2O3
H -2.851 -0.874 -0.051
N 0.948 -0.207 1.293
H 1.804 1.107 -0.082
F -2.289 1.048 -0.129
N -0.914 -0.671 -0.700
H 2.036 -0.631 -0.439
C 0.143 0.182 -1.044
C -2.015 -0.238 -0.302
O 0.109 0.519 1.807
O 1.489 -1.160 1.824
C 1.336 0.127 -0.104
O 0.206 0.798 -2.072

### COc1cnnc([C@@H](O)c2cccnc2CN)c1C(F)F, C13H14F2N4O2

Rotational constants (GHz): 0.559, 0.195, 0.192

35
C13H14F2N4O2
C 0.392 1.372 1.227
N 0.909 0.418 -3.204
H -3.987 2.231 1.643
H 1.594 2.489 2.624
C 0.973 -1.119 -0.907
N -0.056 0.547 -2.308
H -4.762 -0.087 1.339
C -1.958 1.691 1.518
C 1.969 -1.268 -1.869
H 4.637 -3.039 -2.259
F 2.216 -1.599 1.018
C -0.903 1.068 0.825
H 0.223 -1.662 1.056
N -1.766 2.525 2.544
H 4.497 -1.339 -2.760
C -1.215 0.088 -0.294
H -0.397 3.467 3.753
H -2.513 -0.920 0.733
C 1.883 -0.463 -3.009
H -1.949 0.554 -0.957
C -0.034 -0.196 -1.193
H -3.551 1.502 0.092
N -3.800 0.089 1.598
C 1.041 -1.890 0.385
H -3.752 0.031 2.608
C 0.597 2.240 2.292
H 2.619 -0.510 -3.797
C -3.403 1.443 1.170
H 1.243 0.943 0.717
C 3.960 -2.279 -2.631
C -0.510 2.786 2.920
O 2.946 -2.153 -1.642
O -1.715 -1.140 0.209
F 1.038 -3.223 0.143
H 3.537 -2.599 -3.583